# Bonds broken and formed (computed, gas phase, 298.15 K, bond dissociation enthalpies in kJ/mol, machine-learned potential, ±2 kJ/mol)

O=C(O)CC(O)S + C -> CO + O=C(O)CCS
Broken: O-C in O=C(O)CC(O)S 384.8, C-H in C 438.0
Formed: O-C in CO 384.1, C-H in O=C(O)CCS 399.2
ΔH = 822.8 - 783.3 = 39.5 kJ/mol

CC(C)CCC1CC1 + N -> CC(N)CCC1CC1 + C
Broken: C-C in CC(C)CCC1CC1 367.6, N-H in N 448.6
Formed: C-N in CC(N)CCC1CC1 359.3, C-H in C 438.0
ΔH = 816.2 - 797.3 = 18.9 kJ/mol

Nc1c[nH]c(CO)n1 + Cl -> Nc1c[nH]c(Cl)n1 + CO
Broken: C-C in Nc1c[nH]c(CO)n1 445.3, Cl-H in Cl 431.1
Formed: C-Cl in Nc1c[nH]c(Cl)n1 416.0, C-H in CO 401.6
ΔH = 876.4 - 817.6 = 58.8 kJ/mol

O=CCC(=O)C=CBr + CCl -> CC=O + O=C(C=CBr)CCl
Broken: C-C in O=CCC(=O)C=CBr 316.4, C-Cl in CCl 349.7
Formed: C-C in CC=O 353.0, C-Cl in O=C(C=CBr)CCl 314.1
ΔH = 666.1 - 667.1 = -1.0 kJ/mol

COCC(=O)CC=O + [H][H] -> C=O + COCC(C)=O
Broken: C-C in COCC(=O)CC=O 319.2, H-H in [H][H] 435.4
Formed: C-H in C=O 368.5, C-H in COCC(C)=O 400.0
ΔH = 754.6 - 768.5 = -13.9 kJ/mol

CCN(C)C(=O)CCN + BrBr -> NCBr + CCN(C)C(=O)CBr
Broken: C-C in CCN(C)C(=O)CCN 339.7, Br-Br in BrBr 192.5
Formed: C-Br in NCBr 285.1, C-Br in CCN(C)C(=O)CBr 274.4
ΔH = 532.2 - 559.5 = -27.3 kJ/mol